## Reaction enthalpies from bond strengths (calculated, isolated molecules, 298.15 K, bond dissociation enthalpies in kJ/mol, machine-learned potential, ±2 kJ/mol)

C=Cc1c(F)cccc1Cc1ccccc1 + ammonia (N) -> aminomethylbenzene (NCc1ccccc1) + C=Cc1ccccc1F: ΔH 45.6 kJ/mol
  broken: C-C in C=Cc1c(F)cccc1Cc1ccccc1 372.8, N-H in ammonia (N) 448.6
  formed: C-N in aminomethylbenzene (NCc1ccccc1) 305.6, C-H in C=Cc1ccccc1F 470.2

O=C(O)CC=[O+][O-] + hydrogen peroxide (OO) -> O=C(O)O + [O-][O+]=CCO: ΔH -257.6 kJ/mol
  broken: C-C in O=C(O)CC=[O+][O-] 249.9, O-O in hydrogen peroxide (OO) 209.5
  formed: C-O in O=C(O)O 465.2, C-O in [O-][O+]=CCO 251.8